Computed acidities (gas phase, 298.15 K, ±0.5 kcal/mol)

**CC(C)(C)C(Br)CCCCO**

{"ion_formed": "CC(C)(C)C(Br)CCCC[O-]", "atom": "O", "deprotonation_enthalpy_kcal_per_mol": 364.9}

**CC(C)C(Br)CCC(=O)O**

{"ion_formed": "CC(C)C(Br)CCC(=O)[O-]", "atom": "O", "deprotonation_enthalpy_kcal_per_mol": 338.8}
{"ion_formed": "CC(C)C(Br)C[CH-]C(=O)O", "atom": "C", "deprotonation_enthalpy_kcal_per_mol": 357.3}

**CCC(Br)C(=O)OC**

{"ion_formed": "CC[C-](Br)C(=O)OC", "atom": "C", "deprotonation_enthalpy_kcal_per_mol": 362.4}

**CCC(Br)C(C)=O**

{"ion_formed": "[CH2-]C(=O)C(Br)CC", "atom": "C", "deprotonation_enthalpy_kcal_per_mol": 357.4}
{"ion_formed": "CC[C-](Br)C(C)=O", "atom": "C", "deprotonation_enthalpy_kcal_per_mol": 357.8}